Computed proton affinities of COC1C(C(=O)c2c[nH]cc2F)SCCC1S(N)(=O)=O (isolated molecules, 298.15 K, ±0.03 eV)

{"ion_formed": "COC1C(C(=[OH+])c2c[nH]cc2F)SCCC1S(N)(=O)=O", "atom": "O", "proton_affinity_ev": 9.467}
{"ion_formed": "COC1C(C(=O)c2c[nH]cc2F)SCCC1S(N)(=O)=[OH+]", "atom": "O", "proton_affinity_ev": 9.206}